**Reaction enthalpies from bond strengths, computed (isolated molecules, 298.15 K, bond dissociation enthalpies in kcal/mol, ±0.7 kcal/mol)**

C=CC(SC=CB(O)O)c1ccc(C#N)cc1 + chloromethane (CCl) -> methane (C) + C=CC(SC=CB(O)O)c1ccc(C#N)cc1Cl: ΔH -3.0 kcal/mol
  broken: H-C in C=CC(SC=CB(O)O)c1ccc(C#N)cc1 113.3, C-Cl in chloromethane (CCl) 83.6
  formed: H-C in methane (C) 104.7, C-Cl in C=CC(SC=CB(O)O)c1ccc(C#N)cc1Cl 95.2